## Computed heats of reaction (gas phase, 298.15 K, machine-learned potential, ±0.03 eV)

{"reaction": "CSCC(=O)CC=O + C (methane) ⇌ CCSC + O=CCC=O", "type": "exchange of groups with methane", "reaction_enthalpy_ev": 0.494}
{"reaction": "CSCC(=O)CC=O + C#N (hydrogen cyanide) ⇌ CSCC(=O)CC(O)C#N", "type": "addition of hydrogen cyanide to the carbonyl group", "reaction_enthalpy_ev": -0.674}
{"reaction": "CSCC(=O)CC=O + OO (hydrogen peroxide) ⇌ CS(=O)CC(=O)CC=O + O (water)", "type": "oxidation of the sulfur atom with hydrogen peroxide", "reaction_enthalpy_ev": -2.273}
{"reaction": "CSCC(=O)CC=O + CN (methylamine) ⇌ CN=CCC(=O)CSC + O (water)", "type": "imine formation with methylamine", "reaction_enthalpy_ev": -0.255}
{"reaction": "CSCC(=O)CC=O + ClCl (chlorine) ⇌ CSC(Cl)C(=O)CC=O + Cl (hydrogen chloride)", "type": "chlorination of a saturated carbon", "reaction_enthalpy_ev": -1.113}
{"reaction": "CSCC(=O)CC=O + CO (methanol) ⇌ COC(O)CC(=O)CSC", "type": "addition of methanol to the carbonyl group", "reaction_enthalpy_ev": -0.567}
{"reaction": "CSCC(=O)CC=O + ClCl (chlorine) ⇌ CSCC(=O)C(Cl)C=O + Cl (hydrogen chloride)", "type": "chlorination of a saturated carbon", "reaction_enthalpy_ev": -1.080}
{"reaction": "CSCC(=O)CC=O + C (methane) ⇌ C=O (formaldehyde) + CCC(=O)CSC", "type": "exchange of groups with methane", "reaction_enthalpy_ev": 0.368}
{"reaction": "PCc1ccccc1 + ClCl (chlorine) ⇌ PCc1ccc(Cl)cc1 + Cl (hydrogen chloride)", "type": "chlorination of the aromatic ring", "reaction_enthalpy_ev": -1.273}
{"reaction": "PCc1ccccc1 + O[N+](=O)[O-] (nitric acid) ⇌ O=[N+]([O-])c1ccc(CP)cc1 + O (water)", "type": "nitration of the aromatic ring with nitric acid", "reaction_enthalpy_ev": -1.343}
{"reaction": "PCc1ccccc1 + C (methane) ⇌ CP (methylphosphine) + Cc1ccccc1 (toluene)", "type": "exchange of groups with methane", "reaction_enthalpy_ev": 0.117}
{"reaction": "PCc1ccccc1 + O[N+](=O)[O-] (nitric acid) ⇌ O=[N+]([O-])c1ccccc1CP + O (water)", "type": "nitration of the aromatic ring with nitric acid", "reaction_enthalpy_ev": -1.223}
{"reaction": "PCc1ccccc1 + ClCl (chlorine) ⇌ PCc1cccc(Cl)c1 + Cl (hydrogen chloride)", "type": "chlorination of the aromatic ring", "reaction_enthalpy_ev": -1.283}
{"reaction": "PCc1ccccc1 + ClCl (chlorine) ⇌ PC(Cl)c1ccccc1 + Cl (hydrogen chloride)", "type": "chlorination of a saturated carbon", "reaction_enthalpy_ev": -1.169}
{"reaction": "Cc1ccc(S)cc1 + ClCl (chlorine) ⇌ Cc1ccc(S)c(Cl)c1 + Cl (hydrogen chloride)", "type": "chlorination of the aromatic ring", "reaction_enthalpy_ev": -1.283}
{"reaction": "Cc1ccc(S)cc1 + ClCl (chlorine) ⇌ Sc1ccc(CCl)cc1 + Cl (hydrogen chloride)", "type": "chlorination of a saturated carbon", "reaction_enthalpy_ev": -1.184}
{"reaction": "Cc1ccc(S)cc1 + O[N+](=O)[O-] (nitric acid) ⇌ Cc1ccc(S)c([N+](=O)[O-])c1 + O (water)", "type": "nitration of the aromatic ring with nitric acid", "reaction_enthalpy_ev": -1.203}
{"reaction": "Cc1ccc(S)cc1 + ClCl (chlorine) ⇌ Cc1ccc(S)cc1Cl + Cl (hydrogen chloride)", "type": "chlorination of the aromatic ring", "reaction_enthalpy_ev": -1.303}
{"reaction": "Cc1ccc(S)cc1 + O[N+](=O)[O-] (nitric acid) ⇌ Cc1ccc(S)cc1[N+](=O)[O-] + O (water)", "type": "nitration of the aromatic ring with nitric acid", "reaction_enthalpy_ev": -1.223}